Effects of one substituent (computed, gas phase, 298.15 K, machine-learned potential, ±0.02 eV):

Bond dissociation enthalpy:

substituent: molecule; product; bond dissociation enthalpy (eV)
- azidocarbonyl: [N-]=[N+]=NC(=O)CC(O)CC(=O)O; [N-]=[N+]=NC(=O)CC(O)[CH]C(=O)O + [H]; 4.150
- carbamoyl: NC(=O)CC(O)CC(=O)O; NC(=O)CC(O)[CH]C(=O)O + [H]; 4.151
- cyclopropyl: O=C(O)CC(O)CC1CC1; O=C(O)[CH]C(O)CC1CC1 + [H]; 4.184
- H: CC(O)CC(=O)O; CC(O)[CH]C(=O)O + [H]; 4.190
- trifluoromethyl: O=C(O)CC(O)CC(F)(F)F; O=C(O)[CH]C(O)CC(F)(F)F + [H]; 4.206

- 4-methylphenyl: Cc1ccc(CCC(Cl)C(F)(F)F)cc1; Cc1ccc([CH]CC(Cl)C(F)(F)F)cc1 + [H]; 3.894
- acetyl: CC(=O)CCC(Cl)C(F)(F)F; CC(=O)[CH]CC(Cl)C(F)(F)F + [H]; 4.055
- phenoxy: FC(F)(F)C(Cl)CCOc1ccccc1; FC(F)(F)C(Cl)C[CH]Oc1ccccc1 + [H]; 4.202
- acetoxy: CC(=O)OCCC(Cl)C(F)(F)F; CC(=O)O[CH]CC(Cl)C(F)(F)F + [H]; 4.336
- H: CCC(Cl)C(F)(F)F; [CH2]CC(Cl)C(F)(F)F + [H]; 4.429

Deprotonation enthalpy:

substituent: molecule; product; deprotonation enthalpy (eV)
- chloro: NC(C(=O)NCCl)C(F)(F)F; [NH-]C(C(=O)NCCl)C(F)(F)F; 15.623
- benzyl: NC(C(=O)NCCc1ccccc1)C(F)(F)F; [NH-]C(C(=O)NCCc1ccccc1)C(F)(F)F; 15.811
- trimethylsilyl: C[Si](C)(C)CNC(=O)C(N)C(F)(F)F; C[Si](C)(C)CNC(=O)C([NH-])C(F)(F)F; 15.820
- methoxycarbonyl: COC(=O)CNC(=O)C(N)C(F)(F)F; COC(=O)CNC(=O)C([NH-])C(F)(F)F; 15.849
- ethyl: CCCNC(=O)C(N)C(F)(F)F; CCCNC(=O)C([NH-])C(F)(F)F; 15.900